Molecules in contact (computed, gas phase, best geometry found, against the relaxed molecules far apart, ±0.1 kcal/mol)

pair: binding energy (kcal/mol) | closest contact
C=COCOC with chloromethane, CCl: 0.8 | O···H 2.60 Å
bromide, [Br-] with acetamide, CC(N)=O: 20.4 | Br···H 2.31 Å
Cl[C@@H]1CO1 with methyl formate, COC=O: 4.6 | H···O 2.31 Å
OCCCCl with fluorobenzene, Fc1ccccc1: 4.8 | H···F 2.13 Å
O=C(O)/C=C/S with formaldehyde, C=O: 9.2 | H···O 1.79 Å
COCC(C)=S with hydrogen sulfide, S: 3.2 | O···H 2.14 Å
OC=O with nitromethane, C[N+](=O)[O-]: 8.8 | H···O 1.89 Å
COCOC with uracil, O=c1cc[nH]c(=O)[nH]1: 8.1 | O···H 1.85 Å

19
C=COCOC and CCl, binding energy 0.8 kcal/mol
C -1.25 -1.09 2.24
C -0.34 -1.22 1.28
O -0.63 -1.01 -0.03
C 0.37 -1.51 -0.92
O 0.07 -1.11 -2.20
C 0.21 0.29 -2.40
H -2.28 -0.85 2.00
H -0.97 -1.22 3.27
H 0.70 -1.46 1.50
H 1.34 -1.12 -0.60
H 0.36 -2.59 -0.91
H -0.56 0.84 -1.85
H 1.20 0.62 -2.08
H 0.09 0.46 -3.46
C 0.19 2.25 0.83
Cl 1.83 1.55 0.83
H 0.10 2.87 1.72
H 0.08 2.85 -0.06
H -0.52 1.44 0.85

10
[Br-] and CC(N)=O, binding energy 20.4 kcal/mol
Br -2.89 -1.25 0.93
C 0.67 0.38 0.91
C 0.66 0.26 -0.60
N -0.44 -0.31 -1.11
O 1.61 0.66 -1.28
H 1.54 -0.15 1.29
H 0.79 1.43 1.17
H -0.24 -0.01 1.35
H -1.22 -0.62 -0.53
H -0.49 -0.40 -2.11

15
Cl[C@@H]1CO1 and COC=O, binding energy 4.6 kcal/mol
Cl 1.70 -2.08 0.63
C 2.23 -1.04 -0.69
C 1.88 0.37 -0.69
O 1.24 -0.59 -1.56
H 3.13 -1.42 -1.14
H 1.24 0.75 0.10
H 2.53 1.07 -1.19
C -1.71 -0.64 0.35
O -2.54 0.51 0.58
C -1.88 1.63 0.84
O -0.69 1.75 0.90
H -1.07 -0.48 -0.52
H -1.08 -0.82 1.22
H -2.39 -1.46 0.18
H -2.59 2.45 1.00